Computed conformers (gas phase, atoms numbered as in the SMILES, hydrogens last, machine-learned potential, ±0.004 eV)

N#CCCC(=O)/C=C(\O)c1ccc(C#N)cc1

| conformer | shape | relative energy (eV) |
| --- | --- | --- |
| 1 | C2-C3-C4-C5 -180°; C3-C4-C5-O6 -2°; C4-C5-C7-C8 180°; C7-C8-O9-H23 0°; C7-C8-C10-C11 163°; hydrogen bond O9-H···O6 1.64 Å | 0.000 |
| 2 | C2-C3-C4-C5 -68°; C3-C4-C5-O6 -98°; C4-C5-C7-C8 -175°; C7-C8-O9-H23 1°; C7-C8-C10-C11 158°; hydrogen bond O9-H···O6 1.64 Å | 0.016 |
| 3 | C2-C3-C4-C5 -69°; C3-C4-C5-O6 -21°; C4-C5-C7-C8 178°; C7-C8-O9-H23 0°; C7-C8-C10-C11 19°; hydrogen bond O9-H···O6 1.64 Å | 0.026 |

N#CCCC(=O)/C=C(\O)c1ccccc1

| conformer | shape | relative energy (eV) |
| --- | --- | --- |
| 1 | C2-C3-C4-C5 180°; C3-C4-C5-O6 -3°; C4-C5-C7-C8 180°; C7-C8-O9-H21 0°; C7-C8-C10-C11 -18°; hydrogen bond O9-H···O6 1.64 Å | 0.000 |
| 2 | C2-C3-C4-C5 71°; C3-C4-C5-O6 23°; C4-C5-C7-C8 -178°; C7-C8-O9-H21 0°; C7-C8-C10-C11 18°; hydrogen bond O9-H···O6 1.64 Å | 0.032 |
| 3 | C2-C3-C4-C5 -70°; C3-C4-C5-O6 -27°; C4-C5-C7-C8 178°; C7-C8-O9-H21 0°; C7-C8-C10-C11 -163°; hydrogen bond O9-H···O6 1.63 Å | 0.032 |
| 4 | C2-C3-C4-C5 -68°; C3-C4-C5-O6 -70°; C4-C5-C7-C8 -178°; C7-C8-O9-H21 1°; C7-C8-C10-C11 -20°; hydrogen bond O9-H···O6 1.62 Å | 0.045 |

N#CCCC(=O)/C=C(/O)c1cccs1

| conformer | shape | relative energy (eV) |
| --- | --- | --- |
| 1 | C2-C3-C4-C5 179°; C3-C4-C5-O6 1°; C4-C5-C7-C8 -165°; C7-C8-O9-H20 167°; C7-C8-C10-C11 -39° | 0.000 |
| 2 | C2-C3-C4-C5 179°; C3-C4-C5-O6 -6°; C4-C5-C7-C8 2°; C7-C8-O9-H20 -174°; C7-C8-C10-C11 79° | 0.047 |
| 3 | C2-C3-C4-C5 -68°; C3-C4-C5-O6 -41°; C4-C5-C7-C8 25°; C7-C8-O9-H20 11°; C7-C8-C10-C11 44° | 0.069 |

N#CCCC(=O)/C=C(\O)c1cccs1

| conformer | shape | relative energy (eV) |
| --- | --- | --- |
| 1 | C2-C3-C4-C5 180°; C3-C4-C5-O6 -1°; C4-C5-C7-C8 179°; C7-C8-O9-H20 0°; C7-C8-C10-C11 177°; hydrogen bond O9-H···O6 1.64 Å | 0.000 |
| 2 | C2-C3-C4-C5 -180°; C3-C4-C5-O6 6°; C4-C5-C7-C8 -179°; C7-C8-O9-H20 0°; C7-C8-C10-C11 1°; hydrogen bond O9-H···O6 1.64 Å | 0.015 |
| 3 | C2-C3-C4-C5 -69°; C3-C4-C5-O6 -22°; C4-C5-C7-C8 179°; C7-C8-O9-H20 1°; C7-C8-C10-C11 -178°; hydrogen bond O9-H···O6 1.64 Å | 0.030 |

N#CCCC(=O)/C=C(/O)c1ccncc1

| conformer | shape | relative energy (eV) |
| --- | --- | --- |
| 1 | C2-C3-C4-C5 -179°; C3-C4-C5-O6 -1°; C4-C5-C7-C8 177°; C7-C8-O9-H21 -173°; C7-C8-C10-C11 -128° | 0.000 |
| 2 | C2-C3-C4-C5 -71°; C3-C4-C5-O6 -28°; C4-C5-C7-C8 -41°; C7-C8-O9-H21 -6°; C7-C8-C10-C11 -42° | 0.006 |
| 3 | C2-C3-C4-C5 63°; C3-C4-C5-O6 31°; C4-C5-C7-C8 160°; C7-C8-O9-H21 170°; C7-C8-C10-C11 -54° | 0.009 |
| 4 | C2-C3-C4-C5 52°; C3-C4-C5-O6 -124°; C4-C5-C7-C8 -159°; C7-C8-O9-H21 -171°; C7-C8-C10-C11 -129° | 0.067 |

N#CCCC(=O)/C=C(\O)c1ccncc1

| conformer | shape | relative energy (eV) |
| --- | --- | --- |
| 1 | C2-C3-C4-C5 -180°; C3-C4-C5-O6 -1°; C4-C5-C7-C8 -180°; C7-C8-O9-H21 0°; C7-C8-C10-C11 -169°; hydrogen bond O9-H···O6 1.65 Å | 0.000 |
| 2 | C2-C3-C4-C5 69°; C3-C4-C5-O6 18°; C4-C5-C7-C8 -178°; C7-C8-O9-H21 0°; C7-C8-C10-C11 -16°; hydrogen bond O9-H···O6 1.64 Å | 0.028 |
| 3 | C2-C3-C4-C5 -69°; C3-C4-C5-O6 -99°; C4-C5-C7-C8 -175°; C7-C8-O9-H21 1°; C7-C8-C10-C11 -22°; hydrogen bond O9-H···O6 1.65 Å | 0.031 |
| 4 | C2-C3-C4-C5 68°; C3-C4-C5-O6 55°; C4-C5-C7-C8 179°; C7-C8-O9-H21 -1°; C7-C8-C10-C11 -162°; hydrogen bond O9-H···O6 1.62 Å | 0.042 |